**Electron affinities of radicals, calculated (gas phase, 298.15 K, ±0.5 kcal/mol)**

radical: anion; electron affinity (kcal/mol)
- [CH2]C(=O)OCC=C=CCC#N: [CH2-]C(=O)OCC=C=CCC#N; 48.8
- CC(=O)OCC=C=C[CH]C#N: CC(=O)OCC=C=C[CH-]C#N; 45.1